Calculated heats of reaction (isolated molecules, 298.15 K, ±0.7 kcal/mol)

reaction	heat of reaction (kcal/mol)	Gibbs energy of reaction (kcal/mol)
C=Cc1cccc(C)c1C(=O)OC + BrBr (bromine) → COC(=O)c1c(C)cccc1C(Br)CBr	-26.7	-14.6
C=Cc1cccc(C)c1C(=O)OC + O[N+](=O)[O-] (nitric acid) → C=Cc1ccc([N+](=O)[O-])c(C)c1C(=O)OC + O (water)	-27.3	-25.6
C=Cc1cccc(C)c1C=C + C=CC=C (1,3-butadiene) → C=Cc1cccc(C)c1C1CC=CCC1	-34.8	-19.9
C=Cc1cccc(C)c1C=C + O (water) → C=Cc1cccc(C)c1C(C)O	-8.3	3.0
C=Cc1cccc(CN)c1Cl + Cl (hydrogen chloride) → CC(Cl)c1cccc(CN)c1Cl	-14.4	-3.5
C=Cc1cccc(CN)c1Cl + Cl (hydrogen chloride) → NCc1cccc(CCCl)c1Cl	-13.9	-3.3